Enthalpies of isomers, calculated (isolated molecules, 298.15 K, ±0.011 eV):

C11H19N2OPS

isomer	ΔH relative to the lowest isomer listed (eV)
COc1nc2c(s1)C[C@@H](P(C)C)[C@H]2N(C)C	0.000
COc1nc2c(s1)C[C@@H](P(C)C)[C@@H]2N(C)C	0.005

C14H18ClN

isomer	ΔH relative to the lowest isomer listed (eV)
Cl[C@@H]1CCC[C@@H](/C=N/c2ccccc2)CC1	0.000
Cl[C@@H]1CCC[C@H](/C=N/c2ccccc2)CC1	0.021
Cl[C@@H]1CCC[C@H](/C=N\c2ccccc2)CC1	0.117
Cl[C@@H]1CCC[C@@H](/C=N\c2ccccc2)CC1	0.122